## Effects of one substituent (computed, gas phase, 298.15 K, ±0.02 eV)

### Bond dissociation enthalpy

substituent	molecule	product	bond dissociation enthalpy (eV)
amino	N#Cc1ccc(-c2cccc(N)c2)cc1	N#Cc1ccc(-c2c[c]cc(N)c2)cc1 + [H]	4.887
propynyl	CC#Cc1cccc(-c2ccc(C#N)cc2)c1	CC#Cc1c[c]cc(-c2ccc(C#N)cc2)c1 + [H]	4.897
nitro	N#Cc1ccc(-c2cccc([N+](=O)[O-])c2)cc1	N#Cc1ccc(-c2c[c]cc([N+](=O)[O-])c2)cc1 + [H]	4.929
H	N#Cc1ccc(-c2ccccc2)cc1	N#Cc1ccc(-c2c[c]ccc2)cc1 + [H]	4.894
acetamido	CC(=O)Nc1cccc(-c2ccc(C#N)cc2)c1	CC(=O)Nc1c[c]cc(-c2ccc(C#N)cc2)c1 + [H]	4.901

### Proton affinity

substituent	molecule	product	proton affinity (eV)
phenoxy	NC(Oc1ccccc1)C(=O)O	[NH3+]C(Oc1ccccc1)C(=O)O	9.214
acetyl	CC(=O)C(N)C(=O)O	CC(=O)C([NH3+])C(=O)O	9.309
methylsulfonyl	CS(=O)(=O)C(N)C(=O)O	CS(=O)(=O)C([NH3+])C(=O)O	8.958
4-(trifluoromethyl)phenyl	NC(C(=O)O)c1ccc(C(F)(F)F)cc1	[NH3+]C(C(=O)O)c1ccc(C(F)(F)F)cc1	9.283
dihydroxyboryl	NC(B(O)O)C(=O)O	[NH3+]C(B(O)O)C(=O)O	9.393